# Tautomers (calculated, isolated molecules, 298.15 K, machine-learned potential, ±3 kJ/mol)

{"tautomer_a": "NC(O)=C1CCN(Cc2ccccc2)CC1", "tautomer_b": "NC(=O)C1CCN(Cc2ccccc2)CC1", "delta_h_a_to_b_kj_per_mol": -101.1, "delta_g_a_to_b_kj_per_mol": -102.0}
{"tautomer_a": "N=C(O)C1CCN(Cc2ccccc2)CC1", "tautomer_b": "NC(=O)C1CCN(Cc2ccccc2)CC1", "delta_h_a_to_b_kj_per_mol": -45.1, "delta_g_a_to_b_kj_per_mol": -49.3}